# Effects of one substituent (calculated, isolated molecules, 298.15 K, machine-learned potential, ±2 kJ/mol)

## Bond dissociation enthalpy

substituent,molecule,product,bond dissociation enthalpy (kJ/mol)
hydroxymethyl,COCCCCCO,COC[CH]CCCO + [H],409
cyclopropyl,COCCCCC1CC1,COC[CH]CCC1CC1 + [H],418
trifluoromethyl,COCCCCC(F)(F)F,COC[CH]CCC(F)(F)F + [H],419
acetyl,COCCCCC(C)=O,COC[CH]CCC(C)=O + [H],419
azidocarbonyl,COCCCCC(=O)N=[N+]=[N-],COC[CH]CCC(=O)N=[N+]=[N-] + [H],420

substituent,molecule,product,bond dissociation enthalpy (kJ/mol)
4-methoxyphenyl,COc1ccc(C(CC(F)(F)F)OC(C)=O)cc1,COc1ccc(C(CC(F)(F)F)O[C]=O)cc1 + [CH3],396
cyclopropyl,CC(=O)OC(CC(F)(F)F)C1CC1,[CH3] + O=[C]OC(CC(F)(F)F)C1CC1,397
methyl,CC(=O)OC(C)CC(F)(F)F,[CH3] + CC(CC(F)(F)F)O[C]=O,397
2-thienyl,CC(=O)OC(CC(F)(F)F)c1cccs1,[CH3] + O=[C]OC(CC(F)(F)F)c1cccs1,398
methoxycarbonyl,COC(=O)C(CC(F)(F)F)OC(C)=O,COC(=O)C(CC(F)(F)F)O[C]=O + [CH3],406

## Hydrogenation of the C=O bond with [H][H]

substituent,molecule,product,reaction enthalpy (kJ/mol)
chloro,O=C(CCl)Cc1cccs1,OC(CCl)Cc1cccs1,-79
carboxy,O=C(O)CC(=O)Cc1cccs1,O=C(O)CC(O)Cc1cccs1,-78
cyclopropyl,O=C(Cc1cccs1)CC1CC1,OC(Cc1cccs1)CC1CC1,-68
H,2-(2-oxopropyl)thiophene (CC(=O)Cc1cccs1),CC(O)Cc1cccs1,-68
4-aminophenyl,Nc1ccc(CC(=O)Cc2cccs2)cc1,Nc1ccc(CC(O)Cc2cccs2)cc1,-67